Calculated electron affinities of radicals (gas phase, 298.15 K, machine-learned potential, ±0.5 kcal/mol):

radical	anion	electron affinity (kcal/mol)
C=C[CH]C(=O)CCl	C=C[CH-]C(=O)CCl	50.1
C=CCC(=O)[CH]Cl	C=CCC(=O)[CH-]Cl	48.2
[CH2]C(=O)OCOC(=O)Cc1ccccc1	[CH2-]C(=O)OCOC(=O)Cc1ccccc1	50.5
CC(=O)OCOC(=O)[CH]c1ccccc1	CC(=O)OCOC(=O)[CH-]c1ccccc1	52.4
[CH2]C(=O)N1CCC(SC)CC1=O	[CH2-]C(=O)N1CCC(SC)CC1=O	47.4
CSC1[CH]C(=O)N(C(C)=O)CC1	CSC1[CH-]C(=O)N(C(C)=O)CC1	54.8